Bonds broken and formed, computed (isolated molecules, 298.15 K, bond dissociation enthalpies in kJ/mol, ±3 kJ/mol)

Brc1cccc(C=Cc2ccco2)c1 + ammonia (N) -> Nc1cccc(C=Cc2ccco2)c1 + hydrogen bromide (Br): ΔH -7.7 kJ/mol
  broken: C-Br in Brc1cccc(C=Cc2ccco2)c1 343.4, N-H in ammonia (N) 448.6
  formed: C-N in Nc1cccc(C=Cc2ccco2)c1 435.0, Br-H in hydrogen bromide (Br) 364.7

C#CC=Cc1cccc(CCl)c1 + hydrogen chloride (Cl) -> ClCc1cccc(Cl)c1 + vinylacetylene (C#CC=C): ΔH 52.2 kJ/mol
  broken: C-C in C#CC=Cc1cccc(CCl)c1 498.7, Cl-H in hydrogen chloride (Cl) 431.1
  formed: C-Cl in ClCc1cccc(Cl)c1 404.9, C-H in vinylacetylene (C#CC=C) 472.7

C#CCC=Cc1cccc(C(N)=O)c1 + bromine (BrBr) -> bromoacetylene (C#CBr) + NC(=O)c1cccc(C=CCBr)c1: ΔH 19.2 kJ/mol
  broken: C-C in C#CCC=Cc1cccc(C(N)=O)c1 442.8, Br-Br in bromine (BrBr) 192.5
  formed: C-Br in bromoacetylene (C#CBr) 398.6, C-Br in NC(=O)c1cccc(C=CCBr)c1 217.5